Computed geometry of O=C(/C=C(\O)C1CC1)CCc1ccccc1, C14H16O2 (isolated molecules, Å, at the energy minimum)

32
O=C(/C=C(\O)C1CC1)CCc1ccccc1 C14H16O2
H 3.2722 1.7817 0.6513
O -0.1941 -1.9606 1.8345
C 0.0341 1.5789 1.6037
H -0.6149 1.0016 2.2500
C -1.4354 -1.3829 -2.1910
O -1.9372 -2.0377 0.0152
H 2.9454 0.3310 2.6823
C -0.4898 2.6134 0.8358
C -2.8195 -0.8141 -2.4198
H -0.0658 4.1558 -0.5977
H -2.9195 -0.1021 -3.2238
H 2.6729 -1.0169 0.6088
C -0.9967 -1.6105 -0.8113
H -2.4592 -2.5155 -3.7969
H 1.3143 -0.1038 3.1859
C 1.9436 0.0989 2.3196
H -3.4049 -0.6173 -1.5356
C 0.3396 3.3500 -0.0024
H 1.0166 -1.0126 -1.0872
H -2.9487 -2.9912 -2.0986
H 2.3491 3.6211 -0.7090
C 1.3916 1.2650 1.5452
H -0.6541 -1.0660 -2.8643
C 0.2839 -1.3819 -0.3880
C -2.5447 -2.2393 -2.7577
C 0.6297 -1.5552 0.9917
C 2.0120 -1.1754 1.4611
H -1.4885 -2.1201 0.9063
C 1.6961 3.0480 -0.0657
H -1.5446 2.8432 0.8929
H 2.4017 -1.9972 2.0624
C 2.2150 2.0119 0.7024

Rotational constants (GHz): 0.755, 0.366, 0.286